# (LiH)5 clusters (±0.5 kcal/mol), calculated

{"isomer": "A", "shape": "compact", "neighbours per atom": "2.8", "relative energy (kcal/mol)": "0"}
{"isomer": "B", "shape": "compact", "neighbours per atom": "2.6", "relative energy (kcal/mol)": "2"}
{"isomer": "C", "shape": "compact", "neighbours per atom": "3.0", "relative energy (kcal/mol)": "4"}
{"isomer": "D", "shape": "flat", "neighbours per atom": "2.0", "relative energy (kcal/mol)": "10"}
{"isomer": "E", "shape": "flat", "neighbours per atom": "2.0", "relative energy (kcal/mol)": "11"}
{"isomer": "F", "shape": "flat", "neighbours per atom": "2.2", "relative energy (kcal/mol)": "11"}
{"isomer": "G", "shape": "long", "neighbours per atom": "2.4", "relative energy (kcal/mol)": "16"}

Isomer A (Å):
H (0.15, 2.10, 0.14); H (-1.36, -0.11, -0.05); Li (-0.55, -0.96, -1.51); Li (1.67, -1.73, -0.38); Li (-1.13, 1.46, -0.94); H (1.68, -0.12, 0.26); Li (0.05, 0.47, 0.94); H (0.01, 0.72, -2.15); H (0.50, -2.37, -1.39); Li (1.29, 1.22, -0.97)

Neighbours:
H: 4 with 3 Li, 1 with 2 Li
Li: 4 with 3 H, 1 with 2 H

Isomer B (Å):
Li (0.09, 1.04, 1.65); Li (1.13, 1.56, -0.52); Li (0.95, -0.96, -1.27); H (-0.21, 2.26, 0.40); H (0.18, 0.59, -1.69); H (0.37, -2.35, -0.49); H (1.40, 0.13, 0.66); Li (-1.15, 0.84, -0.39); H (-1.18, -0.14, 1.20); Li (0.03, -1.44, 0.92)

Neighbours:
H: 3 with 3 Li, 2 with 2 Li
Li: 3 with 3 H, 2 with 2 H

Isomer C (Å):
10
H5Li5
H      -1.936      0.689     -0.207
Li     -1.001     -0.472      0.731
Li     -0.622      1.840     -0.233
H       1.202     -0.859     -2.027
Li      1.401      0.700     -1.271
H       0.016      1.629     -1.849
H       0.603      0.506      0.451
H      -0.865     -1.819     -0.381
Li     -0.878     -0.098     -1.662
Li      0.768     -1.942     -0.809

Neighbours:
H: 4 with 2 Li, 1 with 3 Li
Li: 3 with 3 H and 1 Li, 1 with 4 Li, 1 with 2 H and 1 Li

* * *

# (SiC)2 clusters (±0.5 kcal/mol)

isomer,shape,neighbours per atom,relative energy (kcal/mol)
A,flat,2.5,0
B,flat,2.0,7
C,straight,1.5,14
D,flat,2.0,54
E,flattened,2.0,74
F,straight,1.5,93
G,flat,1.5,109

Isomer A (Å):
4
C2Si2
C      -1.225     -2.462     -1.107
Si      0.103     -1.410     -1.777
Si     -1.867     -2.738      0.574
C      -0.542     -1.682     -0.095

Neighbours:
C: 2 with 1 C and 2 Si
Si: 2 with 2 C

Isomer B (Å):
4
C2Si2
Si      1.323     -1.101      0.622
C       0.107     -0.089      1.793
Si      3.011      0.597      1.269
C       1.307      0.454      1.768

Neighbours:
C: 1 with 1 C and 1 Si, 1 with 1 C and 2 Si
Si: 1 with 2 C, 1 with 1 C

Isomer C (Å):
4
C2Si2
C      -1.029      0.879      1.165
C      -0.257      0.166      0.439
Si     -2.077      1.845      2.154
Si      0.788     -0.805     -0.547

Neighbours:
C: 2 with 1 C and 1 Si
Si: 2 with 1 C

* * *

# AlPO4 clusters (±0.5 kcal/mol)

| isomer | shape | neighbours per atom | relative energy (kcal/mol) |
| --- | --- | --- | --- |
| A | flat | 2.0 | 0 |
| B | long | 2.0 | 26 |
| C | long | 2.0 | 33 |
| D | compact | 2.3 | 36 |
| E | long | 2.0 | 37 |
| F | compact | 2.0 | 45 |
| G | flat | 2.0 | 46 |
| H | compact | 2.0 | 48 |

Isomer A (Å):
O -0.582 -1.151 2.831
P -1.030 1.452 -0.223
O -0.457 0.052 -0.240
O -1.389 1.624 1.237
O -1.189 2.377 -1.309
Al -0.757 -0.123 1.625

Neighbours:
Al: 1 with 3 O
O: 2 with 1 Al and 1 P, 1 with 1 Al, 1 with 1 P
P: 1 with 3 O

Isomer B (Å):
atom,x,y,z
P,-1.924,1.324,-0.357
O,-1.135,0.926,0.970
O,-2.583,2.674,-0.321
Al,0.356,0.783,0.067
O,-3.053,0.404,-0.724
O,-0.641,1.228,-1.299

Neighbours:
Al: 1 with 2 O
O: 2 with 1 Al and 1 P, 2 with 1 P
P: 1 with 4 O

Isomer C (Å):
O -0.035 0.997 -2.115
P -0.289 -0.150 -1.245
O 0.939 -0.723 -0.341
O -1.263 0.058 0.045
O 0.144 -0.901 2.755
Al -0.022 -0.544 1.082

Neighbours:
Al: 1 with 3 O
O: 2 with 1 Al and 1 P, 1 with 1 P, 1 with 1 Al
P: 1 with 3 O

* * *

# BeF2 clusters by size (errors not measured)

| units | shape | neighbours per atom | binding energy per unit, from single units (eV) |
| --- | --- | --- | --- |
| 2 | flat | 2.0 | 0.80 |
| 3 | long | 2.2 | 1.11 |
| 4 | long | 2.3 | 1.26 |
| 5 | flattened | 2.3 | 1.36 |